Computed positions (Å) and forces (eV/Å, ±0.009), distorted molecules. Atoms in the order of the SMILES, hydrogens last

C=C(C)c1ncccc1OC(C)=O

Energy above the relaxed shape: 11.821 eV

atom x y z Fx Fy Fz
C1 -0.653 1.655 -1.444 -0.782 -6.767 9.098
C2 -1.034 1.188 -0.132 2.673 -3.359 -5.821
C3 -1.567 2.005 0.924 5.238 3.579 -1.288
C4 -0.801 -0.471 0.116 -12.336 13.576 3.708
N5 -2.105 -0.728 0.913 4.883 -3.904 -1.726
C6 -1.928 -2.010 1.134 -3.507 -3.524 1.610
C7 -0.760 -3.170 0.727 -12.445 3.879 5.500
C8 -0.048 -2.413 0.213 16.477 -2.877 -7.691
C9 0.097 -1.214 -0.207 4.600 3.224 -2.384
O10 1.147 -0.616 -0.816 2.853 -0.835 -0.886
C11 1.985 0.317 -0.135 1.671 -1.866 -10.473
C12 3.043 0.919 -1.225 0.195 1.497 6.780
O13 1.820 0.782 0.854 -1.733 2.769 8.827
H14 -0.562 1.009 -2.184 1.274 -3.440 -2.821
H15 -0.853 2.487 -1.786 -1.921 8.766 -2.408
H16 -2.459 1.757 1.323 -3.044 -0.622 0.821
H17 -1.493 3.104 0.248 -0.552 -2.526 3.079
H18 -0.761 1.834 1.761 -1.436 1.249 -1.063
H19 -2.769 -2.606 1.622 0.663 1.264 -0.195
H20 -1.038 -3.977 1.094 -1.316 -7.407 2.658
H21 0.910 -2.947 -0.166 -0.264 0.278 0.234
H22 3.541 0.102 -1.592 1.240 -1.406 -1.713
H23 2.490 1.604 -1.817 -0.139 0.295 -0.871
H24 3.832 1.566 -0.377 -2.293 -1.844 -2.977

C=CCC(=O)/N=C\c1ccncc1

Energy above the relaxed shape: 1.463 eV

atom x y z Fx Fy Fz
C1 -2.778 -0.078 -1.742 -1.016 0.133 -0.436
C2 -1.707 -0.440 -2.403 1.714 -0.433 0.204
C3 -0.546 -1.218 -1.793 -1.155 0.465 -1.807
C4 0.751 -0.480 -1.933 0.522 -0.677 2.820
O5 0.960 0.498 -2.564 -0.078 1.467 -1.658
N6 1.801 -1.050 -1.171 0.247 0.296 2.737
C7 2.011 -0.812 0.119 0.896 -2.720 -3.098
C8 1.297 -0.003 1.073 0.940 -0.210 -2.595
C9 1.578 -0.090 2.373 1.904 -3.201 3.233
C10 0.886 0.670 3.283 1.957 -2.891 4.046
N11 0.001 1.526 3.006 -3.035 3.326 -2.066
C12 -0.246 1.764 1.694 1.856 -0.746 -0.997
C13 0.476 0.965 0.653 -4.079 4.063 3.958
H14 -3.542 0.462 -2.277 -0.167 0.170 0.180
H15 -2.983 -0.404 -0.757 -0.114 -0.117 0.931
H16 -1.589 -0.088 -3.402 0.216 0.047 -0.607
H17 -0.820 -1.516 -0.805 0.340 -0.063 0.864
H18 -0.386 -2.122 -2.366 -0.092 -0.503 -0.134
H19 2.830 -1.450 0.541 -0.581 0.779 -0.315
H20 2.239 -0.972 2.746 -1.013 1.912 -0.625
H21 0.993 0.459 4.420 0.224 0.321 -2.020
H22 -0.871 2.676 1.457 0.610 -1.512 0.097
H23 0.190 1.289 -0.270 -0.096 0.093 -2.714